Calculated bond strengths (isolated molecules, 298.15 K, from a machine-learned potential, ±2 kJ/mol)

CN(C)C=CC=CC(C)(C)C

| bond | radicals formed | bond dissociation enthalpy (kJ/mol) |
| --- | --- | --- |
| C-N | [CH3] + C[N]C=CC=CC(C)(C)C | 258 |
| C-C | C[C](C)C=CC=CN(C)C + [CH3] | 282 |
| C-H | [CH2]N(C)C=CC=CC(C)(C)C + [H] | 378 |
| C-N | C[N]C + [CH]=CC=CC(C)(C)C | 404 |
| C-C | [CH]=CC=CN(C)C + C[C](C)C | 411 |
| C-H | CN(C)C=C[C]=CC(C)(C)C + [H] | 422 |
| C-H | [CH2]C(C)(C)C=CC=CN(C)C + [H] | 427 |
| C-H | CN(C)C=[C]C=CC(C)(C)C + [H] | 439 |
| C-H | CN(C)[C]=CC=CC(C)(C)C + [H] | 446 |
| C-H | CN(C)C=CC=[C]C(C)(C)C + [H] | 456 |
| C-C | [CH]=CN(C)C + [CH]=CC(C)(C)C | 490 |

COC(=O)C=CC=CC1CCC1

| bond | radicals formed | bond dissociation enthalpy (kJ/mol) |
| --- | --- | --- |
| C-H | COC(=O)C=CC=C[C]1CCC1 + [H] | 331 |
| C-O | [CH3] + [O]C(=O)C=CC=CC1CCC1 | 366 |
| C-H | [CH2]OC(=O)C=CC=CC1CCC1 + [H] | 413 |
| C-O | C[O] + O=[C]C=CC=CC1CCC1 | 416 |
| C-H | COC(=O)C=C[C]=CC1CCC1 + [H] | 418 |
| C-H | COC(=O)C=CC=CC1[CH]CC1 + [H] | 421 |
| C-H | COC(=O)C=CC=CC1C[CH]C1 + [H] | 423 |
| C-H | COC(=O)C=[C]C=CC1CCC1 + [H] | 434 |
| C-C | [CH]=CC=CC(=O)OC + [CH]1CCC1 | 436 |
| C-C | CO[C]=O + [CH]=CC=CC1CCC1 | 453 |
| C-H | COC(=O)C=CC=[C]C1CCC1 + [H] | 457 |
| C-H | COC(=O)[C]=CC=CC1CCC1 + [H] | 474 |
| C-C | [CH]=CC(=O)OC + [CH]=CC1CCC1 | 501 |

COC(=O)C=CC=CC1CO1

| bond | radicals formed | bond dissociation enthalpy (kJ/mol) |
| --- | --- | --- |
| C-H | COC(=O)C=CC=C[C]1CO1 + [H] | 360 |
| C-O | [CH3] + [O]C(=O)C=CC=CC1CO1 | 368 |
| C-H | [CH2]OC(=O)C=CC=CC1CO1 + [H] | 414 |
| C-H | COC(=O)C=C[C]=CC1CO1 + [H] | 425 |
| C-O | C[O] + O=[C]C=CC=CC1CO1 | 425 |
| C-H | COC(=O)C=CC=CC1[CH]O1 + [H] | 432 |
| C-H | COC(=O)C=[C]C=CC1CO1 + [H] | 433 |
| C-C | CO[C]=O + [CH]=CC=CC1CO1 | 452 |
| C-C | [CH]=CC=CC(=O)OC + [CH]1CO1 | 458 |
| C-H | COC(=O)C=CC=[C]C1CO1 + [H] | 464 |
| C-H | COC(=O)[C]=CC=CC1CO1 + [H] | 474 |
| C-C | [CH]=CC(=O)OC + [CH]=CC1CO1 | 503 |